# Computed bond lengths and angles of [N-]=[N+]=Cc1ncccc1C=O (isolated molecules, atoms numbered as in the SMILES, hydrogens last)

| bond | length (Å) |
| --- | --- |
| N1=N2 | 1.128 |
| N2=C3 | 1.312 |
| C3-C4 | 1.435 |
| C4:N5 | 1.346 |
| N5:C6 | 1.328 |
| C6:C7 | 1.392 |
| C7:C8 | 1.383 |
| C8:C9 | 1.393 |
| C9-C10 | 1.469 |
| C10=O11 | 1.213 |
| C9:C4 | 1.415 |

| angle | value (degrees) |
| --- | --- |
| N1-N2-C3 | 179.6 |
| N2-C3-C4 | 117.3 |
| C3-C4-N5 | 116.5 |
| C3-C4-C9 | 121.9 |
| N5-C4-C9 | 121.7 |
| C4-N5-C6 | 118.5 |
| N5-C6-C7 | 124.3 |
| C6-C7-C8 | 117.3 |
| C7-C8-C9 | 120.2 |
| C8-C9-C10 | 117.6 |
| C8-C9-C4 | 118.1 |
| C10-C9-C4 | 124.4 |
| C9-C10-O11 | 126.3 |